Reaction energies (calculated, gas phase, 298.15 K, ±0.03 eV):

reaction	type	reaction enthalpy (eV)
CCc1cc([N+](=O)[O-])cc(S(=O)(=O)NCCN)c1 + O (water) -> CCc1cccc(S(=O)(=O)NCCN)c1 + O[N+](=O)[O-] (nitric acid)	reverse of the nitration of the aromatic ring with nitric acid	1.281
CCc1cc(Cl)cc(S(=O)(=O)NCCN)c1 + Cl (hydrogen chloride) -> CCc1cccc(S(=O)(=O)NCCN)c1 + ClCl (chlorine)	reverse of the chlorination of the aromatic ring	1.251
CCc1cc(S(=O)(=O)NCCN)ccc1[N+](=O)[O-] + O (water) -> CCc1cccc(S(=O)(=O)NCCN)c1 + O[N+](=O)[O-] (nitric acid)	reverse of the nitration of the aromatic ring with nitric acid	1.144
NCCNS(=O)(=O)c1cccc(CCCl)c1 + Cl (hydrogen chloride) -> CCc1cccc(S(=O)(=O)NCCN)c1 + ClCl (chlorine)	reverse of the chlorination of a saturated carbon	1.206
COC(C)(O)CNC(=O)NCS(C)(=O)=O -> CC(=O)CNC(=O)NCS(C)(=O)=O + CO (methanol)	reverse of the addition of methanol to the carbonyl group	0.412
CC(O)(C#N)CNC(=O)NCS(C)(=O)=O -> CC(=O)CNC(=O)NCS(C)(=O)=O + C#N (hydrogen cyanide)	reverse of the addition of hydrogen cyanide to the carbonyl group	0.500
CC (ethane) + CS(=O)(=O)CNC(=O)NCC=O -> CC(=O)CNC(=O)NCS(C)(=O)=O + C (methane)	reverse of the exchange of groups with methane	-0.479
CS(=O)(=O)CNC(=O)NCC(=O)CCl + Cl (hydrogen chloride) -> CC(=O)CNC(=O)NCS(C)(=O)=O + ClCl (chlorine)	reverse of the chlorination of a saturated carbon	0.952
O=[N+]([O-])c1nc(S)ncc1O + O (water) -> Oc1cnc(S)nc1 + O[N+](=O)[O-] (nitric acid)	reverse of the nitration of the aromatic ring with nitric acid	1.311
Oc1cnc(S)nc1Cl + Cl (hydrogen chloride) -> Oc1cnc(S)nc1 + ClCl (chlorine)	reverse of the chlorination of the aromatic ring	1.403